## Effects of one substituent (calculated, gas phase, 298.15 K, ±0.5 kcal/mol)

### Addition of bromine to the C=C bond with BrBr

substituent,molecule,product,reaction enthalpy (kcal/mol)
aminomethyl,NCC1=CC1,NCC1(Br)CC1Br,-50.6
nitro,O=[N+]([O-])C1=CC1,O=[N+]([O-])C1(Br)CC1Br,-49.4
oxiranyl,C1=C(C2CO2)C1,BrC1CC1(Br)C1CO1,-49.0
carboxymethyl,O=C(O)CC1=CC1,O=C(O)CC1(Br)CC1Br,-48.6
fluoromethyl,FCC1=CC1,FCC1(Br)CC1Br,-48.6
dihydroxyboryl,OB(O)C1=CC1,OB(O)C1(Br)CC1Br,-47.6
carboxy,O=C(O)C1=CC1,O=C(O)C1(Br)CC1Br,-47.2
amino,NC1=CC1,NC1(Br)CC1Br,-46.7
silyl,[SiH3]C1=CC1,[SiH3]C1(Br)CC1Br,-45.2
4-methylphenyl,Cc1ccc(C2=CC2)cc1,Cc1ccc(C2(Br)CC2Br)cc1,-44.7
4-chlorophenyl,Clc1ccc(C2=CC2)cc1,Clc1ccc(C2(Br)CC2Br)cc1,-44.5
4-cyanophenyl,N#Cc1ccc(C2=CC2)cc1,N#Cc1ccc(C2(Br)CC2Br)cc1,-42.8

### Bond dissociation enthalpy

substituent,molecule,product,bond dissociation enthalpy (kcal/mol)
methylthio,CSCCCCC[N+](=O)[O-],CS[CH]CCCC[N+](=O)[O-] + [H],92.3
acetyl,CC(=O)CCCCC[N+](=O)[O-],CC(=O)[CH]CCCC[N+](=O)[O-] + [H],92.4
amino,NCCCCC[N+](=O)[O-],N[CH]CCCC[N+](=O)[O-] + [H],92.4
cyano,N#CCCCCC[N+](=O)[O-],N#C[CH]CCCC[N+](=O)[O-] + [H],93.4
methoxycarbonyl,COC(=O)CCCCC[N+](=O)[O-],COC(=O)[CH]CCCC[N+](=O)[O-] + [H],94.5
hydroxy,O=[N+]([O-])CCCCCO,O=[N+]([O-])CCCC[CH]O + [H],94.7
carbamoyl,NC(=O)CCCCC[N+](=O)[O-],NC(=O)[CH]CCCC[N+](=O)[O-] + [H],94.8
cyclopropyl,O=[N+]([O-])CCCCCC1CC1,O=[N+]([O-])CCCC[CH]C1CC1 + [H],96.6
chloro,O=[N+]([O-])CCCCCCl,O=[N+]([O-])CCCC[CH]Cl + [H],97.2
acetoxy,CC(=O)OCCCCC[N+](=O)[O-],CC(=O)O[CH]CCCC[N+](=O)[O-] + [H],97.6
benzyl,O=[N+]([O-])CCCCCCc1ccccc1,O=[N+]([O-])CCCC[CH]Cc1ccccc1 + [H],98.3
trifluoromethyl,O=[N+]([O-])CCCCCC(F)(F)F,O=[N+]([O-])CCCC[CH]C(F)(F)F + [H],102.6

substituent,molecule,product,bond dissociation enthalpy (kcal/mol)
hydroxymethyl,CC(C)(C)COC(=O)c1cccc(CO)c1,CC(C)(C)COC(=O)c1[c]ccc(CO)c1 + [H],113.7
tert-butyl,CC(C)(C)COC(=O)c1cccc(C(C)(C)C)c1,CC(C)(C)COC(=O)c1[c]ccc(C(C)(C)C)c1 + [H],113.8
methoxycarbonyl,COC(=O)c1cccc(C(=O)OCC(C)(C)C)c1,COC(=O)c1cc[c]c(C(=O)OCC(C)(C)C)c1 + [H],113.9
ethynyl,C#Cc1cccc(C(=O)OCC(C)(C)C)c1,C#Cc1cc[c]c(C(=O)OCC(C)(C)C)c1 + [H],114.1
trifluoromethyl,CC(C)(C)COC(=O)c1cccc(C(F)(F)F)c1,CC(C)(C)COC(=O)c1[c]ccc(C(F)(F)F)c1 + [H],114.3
cyano,CC(C)(C)COC(=O)c1cccc(C#N)c1,CC(C)(C)COC(=O)c1[c]ccc(C#N)c1 + [H],114.3
bromo,CC(C)(C)COC(=O)c1cccc(Br)c1,CC(C)(C)COC(=O)c1[c]ccc(Br)c1 + [H],114.4
chloro,CC(C)(C)COC(=O)c1cccc(Cl)c1,CC(C)(C)COC(=O)c1[c]ccc(Cl)c1 + [H],114.4
methoxy,COc1cccc(C(=O)OCC(C)(C)C)c1,COc1cc[c]c(C(=O)OCC(C)(C)C)c1 + [H],114.5
amino,CC(C)(C)COC(=O)c1cccc(N)c1,CC(C)(C)COC(=O)c1[c]ccc(N)c1 + [H],114.5
fluoro,CC(C)(C)COC(=O)c1cccc(F)c1,CC(C)(C)COC(=O)c1[c]ccc(F)c1 + [H],114.6
dimethylamino,CN(C)c1cccc(C(=O)OCC(C)(C)C)c1,CN(C)c1cc[c]c(C(=O)OCC(C)(C)C)c1 + [H],114.6